Calculated conformers (gas phase, atoms numbered as in the SMILES, hydrogens last, ±0.1 kcal/mol):

C[C@@H]([C@@H](O)B(O)O)[C@]12C[C@@H]3CCNC[C@]3(N)[C@@]1([Si](C)(C)C)C2

conformer	shape	energy above the lowest (kcal/mol)
1	C1-C2-C3-O4 167°; C2-C3-O4-H28 -69°; C2-C3-B5-O6 58°; C3-B5-O6-H29 -180°; C3-B5-O7-H30 -2°; hydrogen bond O4-H···N13 1.93 Å; hydrogen bond O7-H···O4 2.01 Å	0.00
2	C1-C2-C3-O4 173°; C2-C3-O4-H28 -25°; C2-C3-B5-O6 67°; C3-B5-O6-H29 179°; C3-B5-O7-H30 -3°; C9 on C10 axial; N16 on C15 axial; C17 on C15 equatorial; hydrogen bond O7-H···O4 2.05 Å	3.48
3	C1-C2-C3-O4 164°; C2-C3-O4-H28 96°; C2-C3-B5-O6 -97°; C3-B5-O6-H29 -180°; C3-B5-O7-H30 -178°; C9 on C10 axial; N16 on C15 axial; C17 on C15 equatorial; hydrogen bond O4-H···O6 2.18 Å	6.85
4	C1-C2-C3-O4 165°; C2-C3-O4-H28 89°; C2-C3-B5-O6 87°; C3-B5-O6-H29 -178°; C3-B5-O7-H30 -180°; C9 on C10 axial; N16 on C15 axial; C17 on C15 equatorial; hydrogen bond O4-H···O7 2.24 Å	8.75
5	C1-C2-C3-O4 60°; C2-C3-O4-H28 167°; C2-C3-B5-O6 94°; C3-B5-O6-H29 3°; C3-B5-O7-H30 17°; hydrogen bond O7-H···N13 1.83 Å	10.25

C[C@@H]([C@@H](O)C(=O)Nc1cn[nH]c1)N1CC[C@H]2c3ocnc3C[C@@H]2C1

conformer	shape	energy above the lowest (kcal/mol)
1	C1-C2-C3-O4 167°; C2-C3-O4-H30 -21°; C2-C3-C5-O6 70°; C3-C5-N7-C8 180°; C5-N7-C8-C9 180°; C2 on N13 equatorial; C17 on C16 equatorial; C22 on C23 equatorial; hydrogen bond O4-H···N13 1.92 Å; hydrogen bond N7-H···O4 2.05 Å	0.00
2	C1-C2-C3-O4 166°; C2-C3-O4-H30 -21°; C2-C3-C5-O6 70°; C3-C5-N7-C8 -180°; C5-N7-C8-C9 -3°; C2 on N13 equatorial; C17 on C16 equatorial; C22 on C23 equatorial; hydrogen bond O4-H···N13 1.92 Å; hydrogen bond N7-H···O4 2.03 Å	1.89
3	C1-C2-C3-O4 -68°; C2-C3-O4-H30 129°; C2-C3-C5-O6 -126°; C3-C5-N7-C8 -177°; C5-N7-C8-C9 -8°; C2 on N13 equatorial; C17 on C16 equatorial; C22 on C23 equatorial; hydrogen bond O4-H···O6 1.96 Å; hydrogen bond N7-H···N13 2.00 Å	1.92
4	C1-C2-C3-O4 84°; C2-C3-O4-H30 24°; C2-C3-C5-O6 50°; C3-C5-N7-C8 -179°; C5-N7-C8-C9 1°; C2 on N13 equatorial; C17 on C16 equatorial; C22 on C23 equatorial; hydrogen bond O4-H···N13 1.94 Å; hydrogen bond N7-H···O4 2.08 Å	3.24
5	C1-C2-C3-O4 167°; C2-C3-O4-H30 -24°; C2-C3-C5-O6 71°; C3-C5-N7-C8 -180°; C5-N7-C8-C9 -1°; hydrogen bond O4-H···N13 1.92 Å; hydrogen bond N7-H···O4 2.04 Å	5.90

C[C@@H]([C@H](O)C(=O)Nc1cn[nH]c1)N1CC[C@@H]2c3ocnc3C[C@@H]2C1

conformer	shape	energy above the lowest (kcal/mol)
1	C1-C2-C3-O4 -48°; C2-C3-O4-H30 -134°; C2-C3-C5-O6 131°; C3-C5-N7-C8 -178°; C5-N7-C8-C9 -4°; C2 on N13 equatorial; C17 on C16 equatorial; C22 on C23 axial; hydrogen bond O4-H···O6 1.91 Å; hydrogen bond N7-H···N13 1.94 Å	0.00
2	C1-C2-C3-O4 180°; C2-C3-O4-H30 -30°; C2-C3-C5-O6 -60°; C3-C5-N7-C8 -179°; C5-N7-C8-C9 179°; C2 on N13 equatorial; C17 on C16 equatorial; C22 on C23 axial; hydrogen bond O4-H···N13 2.01 Å; hydrogen bond N7-H···O4 2.07 Å	0.95
3	C1-C2-C3-O4 73°; C2-C3-O4-H30 31°; C2-C3-C5-O6 -62°; C3-C5-N7-C8 180°; C5-N7-C8-C9 -180°; C2 on N13 equatorial; C17 on C16 equatorial; C22 on C23 axial; hydrogen bond O4-H···N13 2.05 Å; hydrogen bond N7-H···O4 2.06 Å	1.51
4	C1-C2-C3-O4 69°; C2-C3-O4-H30 32°; C2-C3-C5-O6 -62°; C3-C5-N7-C8 -178°; C5-N7-C8-C9 179°; hydrogen bond O4-H···N13 2.12 Å; hydrogen bond N7-H···O4 2.06 Å	3.67
5	C1-C2-C3-O4 45°; C2-C3-O4-H30 -112°; C2-C3-C5-O6 110°; C3-C5-N7-C8 -180°; C5-N7-C8-C9 178°; C2 on N13 equatorial; C17 on C16 equatorial; C22 on C23 axial; hydrogen bond O4-H···O6 1.96 Å	5.14

C[C@@H]([C@@H](O)C[C@@H]1NCC[C@@H](Br)S1)N1CCCOC1

conformer	shape	energy above the lowest (kcal/mol)
1	C1-C2-C3-O4 53°; C2-C3-O4-H24 110°; C2-C3-C5-C6 -76°; C3-C5-C6-N7 -66°; C1-C2-N13-C14 79°; hydrogen bond O4-H···N7 1.88 Å	0.00
2	C1-C2-C3-O4 177°; C2-C3-O4-H24 -34°; C2-C3-C5-C6 -177°; C3-C5-C6-N7 72°; C1-C2-N13-C14 -49°; hydrogen bond O4-H···N13 2.02 Å; hydrogen bond N7-H···O4 2.09 Å	0.61
3	C1-C2-C3-O4 73°; C2-C3-O4-H24 45°; C2-C3-C5-C6 170°; C3-C5-C6-N7 67°; C1-C2-N13-C14 138°; hydrogen bond O4-H···N13 2.14 Å; hydrogen bond N7-H···O4 2.07 Å	0.67
4	C1-C2-C3-O4 -171°; C2-C3-O4-H24 -48°; C2-C3-C5-C6 94°; C3-C5-C6-N7 -164°; C1-C2-N13-C14 -69°; hydrogen bond O4-H···O17 1.82 Å	1.01
5	C1-C2-C3-O4 175°; C2-C3-O4-H24 -32°; C2-C3-C5-C6 179°; C3-C5-C6-N7 -69°; C1-C2-N13-C14 -51°; hydrogen bond O4-H···N13 2.04 Å	1.41

C[C@@H]([C@H](O)C[C@@H]1NCC[C@@H](Br)S1)N1CCCOC1

conformer	shape	energy above the lowest (kcal/mol)
1	C1-C2-C3-O4 -40°; C2-C3-O4-H24 65°; C2-C3-C5-C6 -74°; C3-C5-C6-N7 77°; C1-C2-N13-C14 -49°; C5 on C6 equatorial; Br11 on C10 axial; C2 on N13 equatorial; hydrogen bond N7-H···N13 2.05 Å	0.00
2	C1-C2-C3-O4 -57°; C2-C3-O4-H24 -170°; C2-C3-C5-C6 -175°; C3-C5-C6-N7 -61°; C1-C2-N13-C14 -77°; C5 on C6 axial; Br11 on C10 equatorial; C2 on N13 equatorial; hydrogen bond O4-H···N7 1.94 Å	2.43
3	C1-C2-C3-O4 -59°; C2-C3-O4-H24 -69°; C2-C3-C5-C6 -82°; C3-C5-C6-N7 -50°; C1-C2-N13-C14 74°; C5 on C6 axial; Br11 on C10 equatorial; C2 on N13 equatorial	2.66
4	C1-C2-C3-O4 68°; C2-C3-O4-H24 37°; C2-C3-C5-C6 -55°; C3-C5-C6-N7 -58°; C1-C2-N13-C14 165°; hydrogen bond O4-H···N13 2.14 Å	3.57
5	C1-C2-C3-O4 68°; C2-C3-O4-H24 38°; C2-C3-C5-C6 -169°; C3-C5-C6-N7 -168°; C1-C2-N13-C14 166°; hydrogen bond O4-H···N13 2.16 Å	3.80

C[C@@H]([C@H](O)CCO)[Si](C)(C)c1nc[nH]c1S

conformer	shape	energy above the lowest (kcal/mol)
1	C1-C2-C3-O4 41°; C2-C3-O4-H22 56°; C2-C3-C5-C6 177°; C3-C5-C6-O7 -74°; C5-C6-O7-H27 48°; hydrogen bond O4-H···N12 1.83 Å; hydrogen bond O7-H···O4 1.92 Å	0.00
2	C1-C2-C3-O4 -152°; C2-C3-O4-H22 -58°; C2-C3-C5-C6 -171°; C3-C5-C6-O7 -67°; C5-C6-O7-H27 43°; hydrogen bond O4-H···N12 1.81 Å; hydrogen bond O7-H···O4 1.94 Å	0.28
3	C1-C2-C3-O4 -168°; C2-C3-O4-H22 -105°; C2-C3-C5-C6 68°; C3-C5-C6-O7 63°; C5-C6-O7-H27 -143°; hydrogen bond O4-H···O7 1.87 Å; hydrogen bond O7-H···N12 2.17 Å	3.03
4	C1-C2-C3-O4 -165°; C2-C3-O4-H22 -168°; C2-C3-C5-C6 -174°; C3-C5-C6-O7 -65°; C5-C6-O7-H27 -67°; hydrogen bond O4-H···O7 1.98 Å	4.96
5	C1-C2-C3-O4 72°; C2-C3-O4-H22 -55°; C2-C3-C5-C6 -58°; C3-C5-C6-O7 -175°; C5-C6-O7-H27 60°	6.29